**Bond lengths and angles, calculated (gas phase, atoms numbered as in the SMILES, hydrogens last)**

Cc1ncc(O[C@@H]2CCC[C@@H]3OCO[C@@H]3CC2)o1

bond: length (Å)
C1-C2: 1.480
C2:N3: 1.286
N3:C4: 1.399
C4:C5: 1.353
C5-O6: 1.330
O6-C7: 1.440
C7-C8: 1.538
C8-C9: 1.528
C9-C10: 1.523
C10-C11: 1.511
C11-O12: 1.424
O12-C13: 1.396
C13-O14: 1.406
O14-C15: 1.434
C15-C16: 1.523
C16-C17: 1.526
C5:O18: 1.355
O18:C2: 1.371
C17-C7: 1.519
C15-C11: 1.553

angle: value (degrees)
C1-C2-N3: 129.1
C1-C2-O18: 117.1
N3-C2-O18: 113.8
C2-N3-C4: 105.1
N3-C4-C5: 107.9
C4-C5-O6: 136.9
C4-C5-O18: 109.1
O6-C5-O18: 114.0
C5-O6-C7: 114.2
O6-C7-C8: 112.0
O6-C7-C17: 106.8
C8-C7-C17: 115.5
C7-C8-C9: 116.3
C8-C9-C10: 116.6

Cc1ncc(O[C@@H]2CCC[C@H]3OCO[C@@H]3CC2)o1

bond: length (Å)
C1-C2: 1.480
C2:N3: 1.286
N3:C4: 1.399
C4:C5: 1.353
C5-O6: 1.330
O6-C7: 1.446
C7-C8: 1.527
C8-C9: 1.536
C9-C10: 1.529
C10-C11: 1.513
C11-O12: 1.423
O12-C13: 1.398
C13-O14: 1.408
O14-C15: 1.432
C15-C16: 1.522
C16-C17: 1.527
C5:O18: 1.355
O18:C2: 1.370
C17-C7: 1.517
C15-C11: 1.540

angle: value (degrees)
C1-C2-N3: 129.1
C1-C2-O18: 117.0
N3-C2-O18: 113.9
C2-N3-C4: 105.0
N3-C4-C5: 107.9
C4-C5-O6: 137.1
C4-C5-O18: 109.0
O6-C5-O18: 113.9
C5-O6-C7: 114.7
O6-C7-C8: 108.8
O6-C7-C17: 103.8
C8-C7-C17: 117.2
C7-C8-C9: 115.8
C8-C9-C10: 115.2

Cc1ncc(O[C@@H]2CCC[C@H]3OCO[C@H]3CC2)o1

bond: length (Å)
C1-C2: 1.480
C2:N3: 1.286
N3:C4: 1.399
C4:C5: 1.353
C5-O6: 1.329
O6-C7: 1.444
C7-C8: 1.531
C8-C9: 1.526
C9-C10: 1.524
C10-C11: 1.511
C11-O12: 1.423
O12-C13: 1.396
C13-O14: 1.406
O14-C15: 1.434
C15-C16: 1.522
C16-C17: 1.526
C5:O18: 1.355
O18:C2: 1.370
C17-C7: 1.518
C15-C11: 1.552

angle: value (degrees)
C1-C2-N3: 129.1
C1-C2-O18: 117.0
N3-C2-O18: 113.9
C2-N3-C4: 105.0
N3-C4-C5: 107.9
C4-C5-O6: 137.0
C4-C5-O18: 109.0
O6-C5-O18: 114.0
C5-O6-C7: 114.4
O6-C7-C8: 109.9
O6-C7-C17: 103.8
C8-C7-C17: 114.8
C7-C8-C9: 114.3
C8-C9-C10: 115.4